Isomers, calculated (isolated molecules, 298.15 K)

C12H13NO3 (±0.3 kcal/mol):

isomer: relative enthalpy (kcal/mol)
- COC(=O)CC(=O)/N=C/c1ccc(C)cc1: 0.0
- COC(=O)CC(=O)/N=C\c1ccc(C)cc1: 3.1

C6H10O6S (±0.6 kcal/mol):

- COC(=O)CC(=O)OCS(C)(=O)=O: 25.5
- CC(=O)O[C@@H](CS(C)(=O)=O)C(=O)O: 11.7
- CS(=O)(=O)C[C@@H](CC(=O)O)C(=O)O: 0.0

C12H9N5OS (±0.8 kcal/mol):

- O=C(Nc1nnns1)Nc1cccc2ccccc12: 0.0
- N#C[C@@H]1Cc2cncc(C(=O)Cc3nnns3)c2C1: 32.0

C11H12O (±0.2 kcal/mol):

- C=C(O)/C=C/Cc1ccccc1: 0.0
- C=C(O)/C=C\Cc1ccccc1: 3.1

C5H10N2OS (±0.19 kcal/mol):

- C1N[C@@H]2ONC[C@H]2CS1: 1.9
- C1N[C@@H]2ONC[C@@H]2CS1: 0.0

C14H24N2O2 (±0.3 kcal/mol):

- O=C(N[C@@H]1COC[C@H]2NCC[C@@H]21)C1CCCCC1: 5.0
- O=C(N[C@@H]1COC[C@@H]2NCC[C@H]21)C1CCCCC1: 6.8
- O=C(N[C@@H]1COC[C@@H]2NCC[C@@H]21)C1CCCCC1: 0.0
- O=C(N[C@@H]1COC[C@H]2NCC[C@H]21)C1CCCCC1: 6.8